Geometry and vibrations (calculated, isolated molecules, Å, at the energy minimum)

**CCC/C=C/C(=O)COC(C)=O, C9H14O3**

26
C9H14O3
C 3.093 -0.806 1.994
H 1.383 -0.054 3.083
H 1.530 -1.809 3.078
C 1.638 -0.914 2.459
C -3.168 0.392 -3.796
C 3.364 0.472 1.212
H -0.481 0.702 1.703
H 3.741 -0.848 2.870
O -1.090 -1.252 -0.897
H 0.820 -1.837 0.621
H 2.761 0.516 0.306
C 0.687 -1.011 1.315
C -1.181 -0.327 -0.121
H -2.705 0.758 -4.705
H -4.186 0.762 -3.707
H 4.411 0.540 0.923
O -3.009 0.540 -1.460
H -1.755 1.727 -0.312
C -2.239 0.750 -0.295
C -2.357 0.819 -2.613
H -3.207 -0.696 -3.811
H 3.124 1.350 1.813
H 3.338 -1.676 1.381
H -2.932 0.709 0.545
O -1.276 1.343 -2.644
C -0.304 -0.152 1.058

Vibrational wavenumbers, cm⁻¹: 23, 32, 56, 72, 84, 105, 112, 130, 175, 250, 279, 303, 318, 338, 397, 440, 478, 551, 598, 651, 744, 776, 810, 859, 890, 891, 934, 984, 1004, 1011, 1041, 1070, 1072, 1094, 1105, 1144, 1179, 1245, 1272, 1287, 1303, 1320, 1334, 1374, 1381, 1404, 1414, 1422, 1462, 1481, 1485, 1488, 1498, 1508, 1513, 1692, 1771, 1813, 3027, 3036, 3038, 3061, 3068, 3073, 3082, 3111, 3119, 3122, 3144, 3146, 3158, 3183
Zero-point energy: 573.2 kJ/mol
Entropy at 298.15 K (vibrations below 60 cm^-1 counted as 60): 499.9 J/(mol K)
Rotational constants (GHz): 2.189, 0.352, 0.332

**Cn1ncnc1C(=O)N(CCOc1cccnc1)C(F)(F)F, C12H12F3N5O2**

34
C12H12F3N5O2
H 0.789 2.537 2.325
H -1.821 -0.228 -2.043
H -0.257 5.524 -0.566
F -2.092 -3.122 2.190
C 0.127 -2.004 -1.144
F -2.063 -0.979 2.377
H -0.007 1.598 -1.783
N 1.352 -2.511 -1.182
H 2.662 -2.609 -2.872
H 1.926 0.436 2.015
C 1.710 -2.313 -2.469
O 0.589 0.544 0.438
C -0.061 4.495 -0.297
N -0.221 -1.528 -2.354
C 0.280 4.154 1.001
C 0.065 2.325 -0.982
N 0.794 -1.715 -3.216
C 0.988 -1.450 1.608
H 1.676 -1.748 0.825
N -0.324 -2.019 1.276
C 0.520 2.819 1.319
N -0.166 3.595 -1.284
C -0.837 -1.993 -0.014
H 0.358 4.918 1.761
C 0.401 1.885 0.302
F -0.679 -2.172 3.496
H 1.329 -1.884 2.542
C 0.942 0.059 1.722
H -2.203 -1.657 -3.007
C -1.450 -0.901 -2.808
H -1.207 -0.358 -3.715
O -2.027 -2.002 -0.243
H 0.205 0.378 2.463
C -1.298 -2.074 2.317

Vibrational wavenumbers, cm⁻¹: 15, 27, 36, 41, 49, 69, 93, 120, 131, 157, 178, 197, 230, 234, 238, 248, 282, 378, 393, 412, 420, 422, 442, 486, 509, 515, 569, 609, 620, 630, 645, 678, 692, 716, 720, 747, 795, 807, 816, 862, 901, 917, 933, 940, 987, 991, 993, 1033, 1044, 1063, 1095, 1105, 1144, 1148, 1156, 1172, 1205, 1211, 1220, 1241, 1256, 1276, 1292, 1308, 1311, 1326, 1330, 1360, 1396, 1405, 1425, 1436, 1459, 1469, 1492, 1501, 1509, 1511, 1520, 1526, 1552, 1628, 1636, 1751, 3021, 3072, 3080, 3127, 3167, 3168, 3182, 3186, 3187, 3204, 3219, 3276
Zero-point energy: 659.7 kJ/mol
Entropy at 298.15 K (vibrations below 60 cm^-1 counted as 60): 599.6 J/(mol K)
Rotational constants (GHz): 0.341, 0.245, 0.174

**COP(=O)(OC)OC/C=C/CC(C)(C)C, C10H21O4P**

36
C10H21O4P
O -1.097 3.399 1.758
C -1.904 -0.294 2.014
H 0.787 2.349 -0.969
H 1.295 3.595 0.204
C 0.445 -0.920 -2.312
H -2.996 3.397 2.593
C 0.078 -2.566 -0.432
C -2.415 3.951 1.857
H -0.080 -0.109 -1.805
O -1.322 1.003 2.317
H -2.712 -0.150 1.299
H -0.278 -1.460 -2.926
H 1.247 -3.490 -2.745
H 0.602 -3.133 0.341
H -2.295 4.978 2.184
H 2.632 -1.730 0.237
C -0.911 -1.639 0.199
H 1.560 -0.327 0.162
H -0.461 -3.287 -1.053
C 1.126 -1.859 -1.318
C 1.284 2.530 -0.018
H -1.684 -1.229 -0.444
H 2.690 -2.474 -2.685
O 0.612 1.821 1.034
C -0.893 -1.246 1.474
C 1.904 -2.928 -2.079
P -0.949 1.962 1.130
H 2.297 2.145 -0.047
H -2.910 3.917 0.890
C 2.089 -1.066 -0.439
H 2.823 -0.545 -1.058
H 2.374 -3.633 -1.391
H 1.187 -0.480 -2.980
H -0.122 -1.597 2.151
O -1.694 1.743 -0.107
H -2.310 -0.627 2.965

Vibrational wavenumbers, cm⁻¹: 18, 29, 55, 71, 78, 81, 94, 110, 118, 134, 195, 208, 218, 240, 256, 280, 290, 305, 324, 335, 350, 374, 382, 409, 425, 459, 479, 530, 530, 582, 741, 771, 843, 878, 888, 897, 933, 951, 954, 962, 968, 1003, 1037, 1044, 1058, 1092, 1110, 1121, 1135, 1190, 1192, 1201, 1218, 1220, 1239, 1280, 1286, 1297, 1312, 1337, 1340, 1370, 1401, 1404, 1413, 1429, 1482, 1484, 1484, 1487, 1494, 1498, 1505, 1506, 1510, 1514, 1515, 1518, 1519, 1529, 1720, 3018, 3019, 3020, 3025, 3052, 3054, 3067, 3078, 3089, 3093, 3099, 3101, 3103, 3122, 3134, 3136, 3138, 3147, 3158, 3167, 3168
Zero-point energy: 814.8 kJ/mol
Entropy at 298.15 K (vibrations below 60 cm^-1 counted as 60): 589.1 J/(mol K)
Rotational constants (GHz): 1.000, 0.309, 0.271

**CS[C@H]1N[C@H](CN)[C@H](C)CS1, C7H16N2S2**

27
C7H16N2S2
C -1.193 -0.631 0.958
N -0.830 -0.602 -0.435
H 1.369 0.691 1.855
H 2.429 2.722 -0.357
H 1.515 -1.349 0.832
H -0.566 -1.358 1.473
H 2.532 -1.003 -0.540
C -3.819 -0.091 0.218
H -3.668 -0.264 -0.845
H -1.469 0.006 -0.932
H 2.481 1.504 -1.631
C 1.517 -1.279 -0.257
H 0.864 2.361 1.642
H 0.169 1.904 -0.666
S -2.866 -1.248 1.219
H 0.238 -2.771 -0.737
H 1.456 -2.619 -1.786
C 2.292 1.662 -0.568
H -3.579 0.936 0.480
H 0.620 -0.145 -1.812
H -4.862 -0.283 0.454
N 1.235 -2.601 -0.799
C 0.676 1.338 1.315
H 3.048 1.113 -0.006
C 0.881 1.222 -0.190
S -1.022 0.969 1.833
C 0.552 -0.184 -0.720

Vibrational wavenumbers, cm⁻¹: 54, 73, 81, 158, 172, 184, 188, 220, 238, 246, 255, 287, 316, 344, 386, 439, 472, 539, 601, 669, 729, 757, 780, 820, 840, 880, 905, 926, 968, 976, 987, 994, 1037, 1080, 1099, 1116, 1134, 1190, 1196, 1205, 1227, 1271, 1300, 1318, 1340, 1353, 1382, 1386, 1402, 1406, 1416, 1476, 1480, 1494, 1502, 1508, 1512, 1514, 1677, 3010, 3022, 3032, 3040, 3045, 3051, 3076, 3095, 3104, 3107, 3115, 3134, 3149, 3490, 3525, 3572
Zero-point energy: 616.5 kJ/mol
Entropy at 298.15 K (vibrations below 60 cm^-1 counted as 60): 471.6 J/(mol K)
Rotational constants (GHz): 1.163, 0.613, 0.471